Conformers of O=S(=O)(c1nnon1)c1ncc[nH]1 (computed, gas phase, atoms numbered as in the SMILES, hydrogens last, ±0.1 kcal/mol)

conformer,shape,ΔE (kcal/mol)
1,O1-S2-C4-N5 -152°; O1-S2-C9-N10 178°,0.00
2,O1-S2-C4-N5 -137°; O1-S2-C9-N10 179°,0.05